Bond dissociation enthalpies of CCC(C)(C)CBr, computed (gas phase, 298.15 K, from a machine-learned potential, ±0.4 kcal/mol)

| bond | radicals formed | bond dissociation enthalpy (kcal/mol) |
| --- | --- | --- |
| C-H | [CH2]C(C)(CC)CBr + [H] | 102.0 |
| C-H | [CH2]CC(C)(C)CBr + [H] | 100.8 |
| C-H | C[CH]C(C)(C)CBr + [H] | 99.1 |
| C-H | CCC(C)(C)[CH]Br + [H] | 99.0 |
| C-C | [CH3] + [CH2]C(C)(C)CBr | 89.3 |
| C-C | CC[C](C)C + [CH2]Br | 87.8 |
| C-C | CC[C](C)CBr + [CH3] | 82.7 |
| C-C | [CH2]C + C[C](C)CBr | 81.4 |
| C-Br | [CH2]C(C)(C)CC + [Br] | 72.9 |